Vibrations of O=C1NC(=O)[C@@H](C(F)(F)F)[C@@H]1CF, C6H5F4NO2 (computed, gas phase, harmonic)

Harmonic vibrations (cm^-1): 30, 62, 97, 129, 137, 143, 222, 254, 314, 341, 414, 491, 540, 546, 583, 619, 637, 650, 667, 738, 766, 849, 905, 951, 973, 1043, 1103, 1151, 1158, 1206, 1219, 1257, 1258, 1290, 1322, 1344, 1366, 1384, 1411, 1424, 1515, 1815, 1858, 3073, 3083, 3100, 3143, 3622
Zero-point energy: 312.2 kJ/mol
Entropy at 298.15 K (vibrations below 60 cm^-1 counted as 60): 444.7 J/(mol K)
Rotational constants (GHz): 1.110, 0.672, 0.546